Computed bond dissociation enthalpy by substituent (gas phase, 298.15 K, ±0.6 kcal/mol):

substituent,molecule,product,bond dissociation enthalpy (kcal/mol)
methylsulfonyl,CN(C)C(NC(=O)c1ccccc1)S(C)(=O)=O,CN(C)C(NC(=O)c1c[c]ccc1)S(C)(=O)=O + [H],112.8
methoxy,COC(NC(=O)c1ccccc1)N(C)C,COC(NC(=O)c1c[c]ccc1)N(C)C + [H],112.8
tert-butyl,CN(C)C(NC(=O)c1ccccc1)C(C)(C)C,CN(C)C(NC(=O)c1c[c]ccc1)C(C)(C)C + [H],112.7
methylthio,CSC(NC(=O)c1ccccc1)N(C)C,CSC(NC(=O)c1c[c]ccc1)N(C)C + [H],112.8
mercapto,CN(C)C(S)NC(=O)c1ccccc1,CN(C)C(S)NC(=O)c1c[c]ccc1 + [H],112.8
acetoxy,CC(=O)OC(NC(=O)c1ccccc1)N(C)C,CC(=O)OC(NC(=O)c1c[c]ccc1)N(C)C + [H],112.8
vinyl,C=CC(NC(=O)c1ccccc1)N(C)C,C=CC(NC(=O)c1c[c]ccc1)N(C)C + [H],112.8
acetyl,CC(=O)C(NC(=O)c1ccccc1)N(C)C,CC(=O)C(NC(=O)c1c[c]ccc1)N(C)C + [H],112.9

substituent,molecule,product,bond dissociation enthalpy (kcal/mol)
phenoxy,FC(F)COCOCOc1ccccc1,[CH2]C(F)F + [O]COCOc1ccccc1,84.5
vinyl,C=CCOCOCC(F)F,C=CCOC[O] + [CH2]C(F)F,85.1
methylsulfonyl,CS(=O)(=O)COCOCC(F)F,CS(=O)(=O)COC[O] + [CH2]C(F)F,82.9
mercapto,FC(F)COCOCS,[CH2]C(F)F + [O]COCS,84.7
4-aminophenyl,Nc1ccc(COCOCC(F)F)cc1,Nc1ccc(COC[O])cc1 + [CH2]C(F)F,86.2
H,COCOCC(F)F,COC[O] + [CH2]C(F)F,85.3
cyclobutyl,FC(F)COCOCC1CCC1,[CH2]C(F)F + [O]COCC1CCC1,85.6

substituent,molecule,product,bond dissociation enthalpy (kcal/mol)
acetyl,CC(=O)C(C)(C)CC(N)=O,CC(=O)C(C)(C)[CH]C(N)=O + [H],96.5
bromo,CC(C)(Br)CC(N)=O,CC(C)(Br)[CH]C(N)=O + [H],95.9
phenyl,CC(C)(CC(N)=O)c1ccccc1,CC(C)([CH]C(N)=O)c1ccccc1 + [H],96.5
acetoxy,CC(=O)OC(C)(C)CC(N)=O,CC(=O)OC(C)(C)[CH]C(N)=O + [H],97.4
acetamido,CC(=O)NC(C)(C)CC(N)=O,CC(=O)NC(C)(C)[CH]C(N)=O + [H],97.5
amino,CC(C)(N)CC(N)=O,CC(C)(N)[CH]C(N)=O + [H],96.5
ethyl,CCC(C)(C)CC(N)=O,CCC(C)(C)[CH]C(N)=O + [H],94.8
mercapto,CC(C)(S)CC(N)=O,CC(C)(S)[CH]C(N)=O + [H],93.8